**Conformers of C=C/C=C(/F)C(=O)CF, computed (isolated molecules, atoms numbered as in the SMILES, hydrogens last, machine-learned potential, ±0.004 eV)**

conformer,shape,energy above the lowest (eV)
1,C1-C2-C3-C4 180°; C3-C4-C6-O7 0°; C4-C6-C8-F9 180°,0.000
2,C1-C2-C3-C4 -178°; C3-C4-C6-O7 -19°; C4-C6-C8-F9 -51°,0.067
3,C1-C2-C3-C4 -177°; C3-C4-C6-O7 160°; C4-C6-C8-F9 -45°,0.181
4,C1-C2-C3-C4 180°; C3-C4-C6-O7 180°; C4-C6-C8-F9 -180°,0.202
5,C1-C2-C3-C4 -23°; C3-C4-C6-O7 16°; C4-C6-C8-F9 176°,0.228